## Computed conformers of OCc1ccc2c(Br)c[nH]c2c1 (gas phase, atoms numbered as in the SMILES, hydrogens last, ±0.1 kcal/mol)

conformer: shape | ΔE (kcal/mol)
- 1: H13-O1-C2-C3 -50°; O1-C2-C3-C4 103° | 0.00
- 2: H13-O1-C2-C3 178°; O1-C2-C3-C4 180° | 0.28
- 3: H13-O1-C2-C3 -171°; O1-C2-C3-C4 55° | 1.14